# Calculated acidities (gas phase, 298.15 K, ±0.5 kcal/mol)

## CC(C)C1CC(=O)N(S(C)(=O)=O)C1

ion formed: atom; deprotonation enthalpy (kcal/mol)
- CC(C)C1[CH-]C(=O)N(S(C)(=O)=O)C1: C; 354.6
- [CH2-]S(=O)(=O)N1CC(C(C)C)CC1=O: C; 359.8

## CC(C)C1CC(=O)N(S)C1

- CC(C)C1CC(=O)N([S-])C1: S; 339.7
- CC(C)C1[CH-]C(=O)N(S)C1: C; 364.7